**Calculated effects of one substituent (isolated molecules, 298.15 K, from a machine-learned potential, ±0.02 eV)**

Bond dissociation enthalpy:

substituent,molecule,product,bond dissociation enthalpy (eV)
chloro,NC(CCl)CC=O,N[C](CCl)CC=O + [H],3.838
aminomethyl,NCCC(N)CC=O,NCC[C](N)CC=O + [H],3.904
cyclopropyl,NC(CC=O)CC1CC1,N[C](CC=O)CC1CC1 + [H],3.912
isopropyl,CC(C)CC(N)CC=O,CC(C)C[C](N)CC=O + [H],3.914
benzyl,NC(CC=O)CCc1ccccc1,N[C](CC=O)CCc1ccccc1 + [H],3.935
acetyl,CC(=O)CC(N)CC=O,CC(=O)C[C](N)CC=O + [H],3.937
amino,NCC(N)CC=O,NC[C](N)CC=O + [H],3.954
H,CC(N)CC=O,C[C](N)CC=O + [H],3.955

Proton affinity:

substituent,molecule,product,proton affinity (eV)
trifluoromethyl,NC(Br)C(=O)OCC(F)(F)F,NC(Br)C(=[OH+])OCC(F)(F)F,8.248
bromo,NC(Br)C(=O)OCBr,NC(Br)C(=[OH+])OCBr,8.341
methylsulfonyl,CS(=O)(=O)COC(=O)C(N)Br,CS(=O)(=O)COC(=[OH+])C(N)Br,8.420
formyl,NC(Br)C(=O)OCC=O,NC(Br)C(=[OH+])OCC=O,8.526
carboxy,NC(Br)C(=O)OCC(=O)O,NC(Br)C(=[OH+])OCC(=O)O,8.554
methyl,CCOC(=O)C(N)Br,CCOC(=[OH+])C(N)Br,8.655
methoxycarbonyl,COC(=O)COC(=O)C(N)Br,COC(=O)COC(=[OH+])C(N)Br,8.661
vinyl,C=CCOC(=O)C(N)Br,C=CCOC(=[OH+])C(N)Br,8.680
methoxy,COCOC(=O)C(N)Br,COCOC(=[OH+])C(N)Br,8.689
cyclopropyl,NC(Br)C(=O)OCC1CC1,NC(Br)C(=[OH+])OCC1CC1,8.723
hydroxymethyl,NC(Br)C(=O)OCCO,NC(Br)C(=[OH+])OCCO,8.802
benzyl,NC(Br)C(=O)OCCc1ccccc1,NC(Br)C(=[OH+])OCCc1ccccc1,8.854

substituent,molecule,product,proton affinity (eV)
bromo,C#CC(N)C(=O)OCBr,C#CC([NH3+])C(=O)OCBr,9.208
hydroxy,C#CC(N)C(=O)OCO,C#CC([NH3+])C(=O)OCO,9.258
mercapto,C#CC(N)C(=O)OCS,C#CC([NH3+])C(=O)OCS,9.294
methylthio,C#CC(N)C(=O)OCSC,C#CC([NH3+])C(=O)OCSC,9.391
methoxy,C#CC(N)C(=O)OCOC,C#CC([NH3+])C(=O)OCOC,9.398
methylsulfonyl,C#CC(N)C(=O)OCS(C)(=O)=O,C#CC([NH3+])C(=O)OCS(C)(=O)=O,9.414
isopropyl,C#CC(N)C(=O)OCC(C)C,C#CC([NH3+])C(=O)OCC(C)C,9.432
carboxy,C#CC(N)C(=O)OCC(=O)O,C#CC([NH3+])C(=O)OCC(=O)O,9.452
hydroxymethyl,C#CC(N)C(=O)OCCO,C#CC([NH3+])C(=O)OCCO,9.454
acetoxy,C#CC(N)C(=O)OCOC(C)=O,C#CC([NH3+])C(=O)OCOC(C)=O,9.535
methoxycarbonyl,C#CC(N)C(=O)OCC(=O)OC,C#CC([NH3+])C(=O)OCC(=O)OC,9.605
aminomethyl,C#CC(N)C(=O)OCCN,C#CC([NH3+])C(=O)OCCN,9.675